Vibrations, computed (isolated molecules, harmonic)

**NC/C=C/[C@H]1C[C@@H]1c1ccc(C(F)(F)F)cc1, C13H14F3N**

Frequencies (harmonic, cm-1): 6, 30, 40, 44, 79, 112, 124, 181, 197, 208, 242, 260, 302, 308, 375, 396, 413, 430, 445, 499, 531, 584, 605, 618, 640, 646, 744, 753, 761, 805, 838, 850, 857, 876, 896, 921, 924, 962, 975, 989, 997, 1007, 1035, 1071, 1087, 1094, 1109, 1133, 1137, 1159, 1174, 1185, 1204, 1208, 1220, 1249, 1297, 1323, 1327, 1344, 1360, 1366, 1391, 1392, 1433, 1456, 1486, 1506, 1564, 1626, 1667, 1669, 1721, 3031, 3064, 3138, 3141, 3147, 3149, 3165, 3180, 3182, 3205, 3213, 3238, 3504, 3589
Zero-point energy: 648 kJ/mol
Entropy at 298.15 K (vibrations below 60 cm^-1 counted as 60): 536.8 J/(mol K)
Rotational constants (GHz): 1.482, 0.141, 0.137

**NC/C=C\[C@H]1C[C@H]1c1ccc(C(F)(F)F)cc1, C13H14F3N**

Frequencies (harmonic, cm-1): 0, 19, 24, 45, 48, 105, 132, 184, 197, 215, 240, 260, 293, 345, 369, 400, 410, 441, 480, 512, 542, 582, 590, 603, 642, 651, 728, 756, 777, 797, 833, 848, 856, 862, 867, 910, 922, 978, 993, 998, 1001, 1026, 1038, 1070, 1076, 1092, 1095, 1126, 1131, 1143, 1176, 1192, 1204, 1206, 1216, 1250, 1293, 1327, 1338, 1340, 1359, 1372, 1390, 1407, 1441, 1465, 1496, 1500, 1562, 1625, 1664, 1669, 1706, 3055, 3104, 3135, 3142, 3152, 3155, 3183, 3191, 3192, 3206, 3213, 3235, 3494, 3577
Zero-point energy: 649 kJ/mol
Entropy at 298.15 K (vibrations below 60 cm^-1 counted as 60): 537.7 J/(mol K)
Rotational constants (GHz): 0.846, 0.200, 0.177

**CC(C)(C)CC(C)(C)[C@H]1CN[C@H](/C=C/C#N)C[C@H](Cl)C1, C17H29ClN2**

Frequencies (harmonic, cm-1): 30, 48, 57, 65, 88, 94, 109, 142, 161, 174, 189, 226, 235, 244, 251, 256, 273, 291, 295, 300, 310, 314, 330, 335, 358, 362, 384, 395, 406, 424, 444, 465, 476, 504, 526, 532, 555, 603, 686, 727, 768, 781, 809, 837, 843, 880, 894, 898, 920, 931, 944, 949, 956, 960, 983, 995, 1005, 1015, 1024, 1042, 1051, 1053, 1065, 1084, 1101, 1130, 1146, 1175, 1186, 1202, 1216, 1227, 1246, 1262, 1269, 1273, 1288, 1299, 1313, 1316, 1328, 1335, 1347, 1360, 1374, 1384, 1384, 1396, 1399, 1401, 1404, 1408, 1422, 1425, 1435, 1475, 1481, 1487, 1490, 1492, 1495, 1497, 1501, 1505, 1512, 1515, 1517, 1520, 1521, 1532, 1686, 2278, 2919, 2975, 3003, 3021, 3027, 3027, 3032, 3037, 3041, 3045, 3057, 3068, 3094, 3095, 3096, 3097, 3100, 3101, 3104, 3105, 3108, 3110, 3113, 3125, 3130, 3132, 3174, 3200, 3523
Zero-point energy: 1148 kJ/mol
Entropy at 298.15 K (vibrations below 60 cm^-1 counted as 60): 635.2 J/(mol K)
Rotational constants (GHz): 0.443, 0.153, 0.137